Computed conformers (gas phase, atoms numbered as in the SMILES, hydrogens last, ±0.1 kcal/mol)

**CS(=O)(=O)CBBr**

{"conformer": "1", "shape": "C1-S2-C5-B6 -180°; S2-C5-B6-Br7 -180°", "relative_energy_kcal_per_mol": 0.00}
{"conformer": "2", "shape": "C1-S2-C5-B6 -64°; S2-C5-B6-Br7 -177°", "relative_energy_kcal_per_mol": 0.62}
{"conformer": "3", "shape": "C1-S2-C5-B6 -65°; S2-C5-B6-Br7 121°", "relative_energy_kcal_per_mol": 0.79}
{"conformer": "4", "shape": "C1-S2-C5-B6 -66°; S2-C5-B6-Br7 4°", "relative_energy_kcal_per_mol": 1.67}

**CS(=O)(=O)CB[C@@H]1CO1**

{"conformer": "1", "shape": "C1-S2-C5-B6 174°; S2-C5-B6-C7 -123°; C5-B6-C7-C8 60°", "relative_energy_kcal_per_mol": 0.00}
{"conformer": "2", "shape": "C1-S2-C5-B6 178°; S2-C5-B6-C7 4°; C5-B6-C7-C8 -128°", "relative_energy_kcal_per_mol": 1.16}
{"conformer": "3", "shape": "C1-S2-C5-B6 58°; S2-C5-B6-C7 -160°; C5-B6-C7-C8 59°", "relative_energy_kcal_per_mol": 2.19}